**Conformers of CCc1ccc2cc(C(=O)Cc3ccc[nH]3)cnc2c1C(C)(C)C (computed, isolated molecules, atoms numbered as in the SMILES, hydrogens last, machine-learned potential, ±0.1 kcal/mol)**

conformer: shape | relative energy (kcal/mol)
1: C1-C2-C3-C4 -89°; C7-C8-C9-O10 167°; C8-C9-C11-C12 86°; C9-C11-C12-C13 -128°; C19-C20-C21-C22 -176° | 0.00
2: C1-C2-C3-C4 -91°; C7-C8-C9-O10 -12°; C8-C9-C11-C12 88°; C9-C11-C12-C13 -126°; C19-C20-C21-C22 -174° | 0.24
3: C1-C2-C3-C4 93°; C7-C8-C9-O10 -5°; C8-C9-C11-C12 -162°; C9-C11-C12-C13 151°; C19-C20-C21-C22 -67°; hydrogen bond N16-H···O10 2.12 Å | 0.70
4: C1-C2-C3-C4 -70°; C7-C8-C9-O10 -164°; C8-C9-C11-C12 -87°; C9-C11-C12-C13 131°; C19-C20-C21-C22 5° | 1.93
5: C1-C2-C3-C4 69°; C7-C8-C9-O10 -167°; C8-C9-C11-C12 -89°; C9-C11-C12-C13 127°; C19-C20-C21-C22 -6° | 1.96